**Reaction enthalpies from bond strengths (computed, gas phase, 298.15 K, bond dissociation enthalpies in kJ/mol, ±2 kJ/mol)**

CCCC(=O)CC(C)=O + hydrogen chloride (Cl) → CCCC(=O)CC(=O)Cl + methane (C); broken C-C in CCCC(=O)CC(C)=O 358.0, Cl-H in hydrogen chloride (Cl) 431.1; formed C-Cl in CCCC(=O)CC(=O)Cl 347.8, C-H in methane (C) 438.0; ΔH 789.1 - 785.8 = 3.3 kJ/mol

CSC1C=CCC=C1 + water (O) → OC1C=CCC=C1 + methanethiol (CS); broken C-S in CSC1C=CCC=C1 212.7, O-H in water (O) 496.4; formed C-O in OC1C=CCC=C1 299.3, S-H in methanethiol (CS) 360.3; ΔH 709.1 - 659.6 = 49.5 kJ/mol